Effects of one substituent (calculated, isolated molecules, 298.15 K, ±0.02 eV)

Bond dissociation enthalpy:

substituent       molecule           product                    bond dissociation enthalpy (eV)
bromo             O=C(S)CBr          O=C([S])CBr + [H]          3.769
propynyl          CC#CCC(=O)S        CC#CCC(=O)[S] + [H]        3.795
tert-butyl        CC(C)(C)CC(=O)S    CC(C)(C)CC(=O)[S] + [H]    3.832
methylsulfinyl    CS(=O)CC(=O)S      CS(=O)CC(=O)[S] + [H]      3.842
propargyl         C#CCCC(=O)S        C#CCCC(=O)[S] + [H]        3.853
carboxymethyl     O=C(O)CCC(=O)S     O=C(O)CCC(=O)[S] + [H]     3.856
trifluoromethoxy  O=C(S)COC(F)(F)F   O=C([S])COC(F)(F)F + [H]   3.860
methylsulfonyl    CS(=O)(=O)CC(=O)S  CS(=O)(=O)CC(=O)[S] + [H]  3.861

substituent  molecule                         product                                bond dissociation enthalpy (eV)
tert-butyl   CC(=O)CC(=O)Nc1cccc(C(C)(C)C)c1  CC(=O)C[C]=O + CC(C)(C)c1cccc([NH])c1  3.737
isopropyl    CC(=O)CC(=O)Nc1cccc(C(C)C)c1     CC(=O)C[C]=O + CC(C)c1cccc([NH])c1     3.752
vinyl        C=Cc1cccc(NC(=O)CC(C)=O)c1       C=Cc1cccc([NH])c1 + CC(=O)C[C]=O       3.757
methylthio   CSc1cccc(NC(=O)CC(C)=O)c1        CSc1cccc([NH])c1 + CC(=O)C[C]=O        3.759
ethynyl      C#Cc1cccc(NC(=O)CC(C)=O)c1       C#Cc1cccc([NH])c1 + CC(=O)C[C]=O       3.769
bromo        CC(=O)CC(=O)Nc1cccc(Br)c1        CC(=O)C[C]=O + [NH]c1cccc(Br)c1        3.771
acetyl       CC(=O)CC(=O)Nc1cccc(C(C)=O)c1    CC(=O)C[C]=O + CC(=O)c1cccc([NH])c1    3.781
formyl       CC(=O)CC(=O)Nc1cccc(C=O)c1       CC(=O)C[C]=O + [NH]c1cccc(C=O)c1       3.787

Deprotonation enthalpy:

substituent        molecule               product                    deprotonation enthalpy (eV)
2-hydroxyethyl     COC(CC=O)CCCO          COC([CH-]C=O)CCCO          15.137
hydroxymethyl      COC(CC=O)CCO           COC([CH-]C=O)CCO           15.158
methoxycarbonyl    COC(=O)CC(CC=O)OC      COC(=O)CC([CH-]C=O)OC      15.258
acetoxy            COC(CC=O)COC(C)=O      COC([CH-]C=O)COC(C)=O      15.270
dimethylphosphino  COC(CC=O)CP(C)C        COC([CH-]C=O)CP(C)C        15.322
methoxy            COCC(CC=O)OC           COCC([CH-]C=O)OC           15.367
4-methylphenyl     COC(CC=O)Cc1ccc(C)cc1  COC([CH-]C=O)Cc1ccc(C)cc1  15.385
H                  COC(C)CC=O             COC(C)[CH-]C=O             15.464